Isomers, calculated (gas phase, 298.15 K):

C15H24Si (±0.3 kcal/mol):

isomer: ΔH relative to the lowest isomer listed (kcal/mol)
C[Si](C)(C)[C@H]1C[C@](C)(Cc2ccccc2)C1: 1.2
C[Si](C)(C)[C@H]1C[C@@](C)(Cc2ccccc2)C1: 0.0

C5H7N5O2 (±0.2 kcal/mol):

CC(=O)Cn1nnnc1/C=N\O: 2.6
CC(=O)Cn1nnnc1/C=N/O: 0.0

C8H8OS (±0.5 kcal/mol):

CO[C@@H]1C=C1c1cccs1: 72.1
OCC=C=Cc1cccs1: 48.6
OCCC#Cc1cccs1: 47.6
O=Cc1cscc1C1CC1: 31.8
O/C=C/C=C/c1cccs1: 28.4
O=C(S)Cc1ccccc1: 0.0

C18H23NO4 (±1 kcal/mol):

CC(C)[C@@H]1C[C@H]2C[C@H](OC(=O)c3cccc([N+](=O)[O-])c3)C[C@H]2C1: 64.9
COC(=O)[C@@]1(NC(C)=O)C[C@@H](OC2CCCC2)c2ccccc21: 9.8
COC(=O)[C@@]12CCCC[C@@H]1CC[C@H]2Oc1ccc(C(N)=O)cc1: 0.0